Computed enthalpies of homolysis (isolated molecules, 298.15 K, ±0.4 kcal/mol):

**CCCC(N)O**

| bond | radicals formed | enthalpy of homolysis (kcal/mol) |
| --- | --- | --- |
| O-H | CCCC(N)[O] + [H] | 105.6 |
| N-H | CCCC([NH])O + [H] | 101.7 |
| C-H | [CH2]CCC(N)O + [H] | 101.5 |
| C-H | CC[CH]C(N)O + [H] | 100.2 |
| C-H | C[CH]CC(N)O + [H] | 98.2 |
| C-O | CCC[CH]N + [OH] | 94.4 |
| C-H | CCC[C](N)O + [H] | 94.0 |
| C-C | [CH3] + [CH2]CC(N)O | 89.3 |
| C-C | [CH2]C + [CH2]C(N)O | 89.3 |
| C-N | CCC[CH]O + [NH2] | 88.6 |
| C-C | [CH2]CC + N[CH]O | 86.3 |

**CN(C)C(N)CCCO**

| bond | radicals formed | enthalpy of homolysis (kcal/mol) |
| --- | --- | --- |
| O-H | CN(C)C(N)CCC[O] + [H] | 108.2 |
| N-H | CN(C)C([NH])CCCO + [H] | 101.7 |
| C-H | CN(C)C(N)C[CH]CO + [H] | 98.7 |
| C-H | CN(C)C(N)[CH]CCO + [H] | 98.1 |
| C-O | [CH2]CCC(N)N(C)C + [OH] | 97.1 |
| C-H | [CH2]N(C)C(N)CCCO + [H] | 94.7 |
| C-H | CN(C)C(N)CC[CH]O + [H] | 93.6 |
| C-C | [CH2]C(N)N(C)C + [CH2]CO | 92.1 |
| C-H | CN(C)[C](N)CCCO + [H] | 91.8 |
| C-C | [CH2]CC(N)N(C)C + [CH2]O | 88.8 |
| C-C | CN(C)[CH]N + [CH2]CCO | 84.8 |
| C-N | CN(C)[CH]CCCO + [NH2] | 84.0 |
| C-N | [CH3] + C[N]C(N)CCCO | 77.4 |
| C-N | C[N]C + N[CH]CCCO | 76.1 |